Bond dissociation enthalpies, calculated (isolated molecules, 298.15 K, ±0.02 eV)

**C#CCC=NCc1ccccc1**

| bond | radicals formed | bond dissociation enthalpy (eV) |
| --- | --- | --- |
| C-H | [C]#CCC=NCc1ccccc1 + [H] | 5.785 |
| C-H | C#CCC=NCc1[c]cccc1 + [H] | 4.909 |
| C-C | [C]#C + [CH2]C=NCc1ccccc1 | 4.905 |
| C-H | C#CCC=NCc1cc[c]cc1 + [H] | 4.892 |
| C-H | C#CCC=NCc1c[c]ccc1 + [H] | 4.877 |
| C-H | C#CC[C]=NCc1ccccc1 + [H] | 4.280 |
| C-C | C#CCC=N[CH2] + [c]1ccccc1 | 3.934 |
| C-H | C#C[CH]C=NCc1ccccc1 + [H] | 3.504 |
| C-C | C#C[CH2] + [CH]=NCc1ccccc1 | 3.407 |
| C-H | C#CCC=N[CH]c1ccccc1 + [H] | 3.362 |
| C-N | C#CCC=[N] + [CH2]c1ccccc1 | 2.739 |

**C#CCN=CCBr**

| bond | radicals formed | bond dissociation enthalpy (eV) |
| --- | --- | --- |
| C-H | [C]#CCN=CCBr + [H] | 5.792 |
| C-C | [C]#C + [CH2]N=CCBr | 4.752 |
| C-H | C#CCN=[C]CBr + [H] | 4.317 |
| C-C | [CH]=NCC#C + [CH2]Br | 3.890 |
| C-H | C#CCN=C[CH]Br + [H] | 3.858 |
| C-H | C#C[CH]N=CCBr + [H] | 3.441 |
| C-N | C#C[CH2] + [N]=CCBr | 2.733 |
| C-Br | C#CCN=C[CH2] + [Br] | 2.558 |

**C#CCN=CCC**

| bond | radicals formed | bond dissociation enthalpy (eV) |
| --- | --- | --- |
| C-H | [C]#CCN=CCC + [H] | 5.767 |
| C-C | [C]#C + [CH2]N=CCC | 4.870 |
| C-H | C#CCN=CC[CH2] + [H] | 4.458 |
| C-H | C#CCN=[C]CC + [H] | 4.257 |
| C-C | [CH]=NCC#C + [CH2]C | 3.975 |
| C-H | C#CCN=C[CH]C + [H] | 3.833 |
| C-H | C#C[CH]N=CCC + [H] | 3.516 |
| C-C | C#CCN=C[CH2] + [CH3] | 3.484 |
| C-N | C#C[CH2] + CCC=[N] | 2.709 |

**C#CCN=CCC(=O)OC**

| bond | radicals formed | bond dissociation enthalpy (eV) |
| --- | --- | --- |
| C-H | [C]#CCN=CCC(=O)OC + [H] | 5.785 |
| C-C | [C]#C + [CH2]N=CCC(=O)OC | 4.809 |
| C-O | C#CCN=CC[C]=O + C[O] | 4.365 |
| C-H | C#CCN=CCC(=O)O[CH2] + [H] | 4.322 |
| C-H | C#CCN=[C]CC(=O)OC + [H] | 4.298 |
| C-O | C#CCN=CCC([O])=O + [CH3] | 3.852 |
| C-C | [CH]=NCC#C + [CH2]C(=O)OC | 3.750 |
| C-H | C#CCN=C[CH]C(=O)OC + [H] | 3.683 |
| C-C | C#CCN=C[CH2] + CO[C]=O | 3.565 |
| C-H | C#C[CH]N=CCC(=O)OC + [H] | 3.471 |
| C-N | C#C[CH2] + COC(=O)CC=[N] | 2.699 |

**C#CCN=CCC(C)=O**

| bond | radicals formed | bond dissociation enthalpy (eV) |
| --- | --- | --- |
| C-H | [C]#CCN=CCC(C)=O + [H] | 5.775 |
| C-C | [C]#C + [CH2]N=CCC(C)=O | 4.791 |
| C-H | C#CCN=[C]CC(C)=O + [H] | 4.213 |
| C-H | C#CCN=CCC([CH2])=O + [H] | 4.165 |
| C-H | C#CCN=C[CH]C(C)=O + [H] | 3.696 |
| C-C | C#CCN=CC[C]=O + [CH3] | 3.685 |
| C-C | [CH]=NCC#C + [CH2]C(C)=O | 3.669 |
| C-H | C#C[CH]N=CCC(C)=O + [H] | 3.459 |
| C-C | C#CCN=C[CH2] + C[C]=O | 3.130 |
| C-N | C#C[CH2] + CC(=O)CC=[N] | 2.680 |

**C#CCN=CCC(N)=O**

| bond | radicals formed | bond dissociation enthalpy (eV) |
| --- | --- | --- |
| C-H | [C]#CCN=CCC(N)=O + [H] | 5.797 |
| N-H | C#CCN=CCC([NH])=O + [H] | 4.951 |
| C-C | [C]#C + [CH2]N=CCC(N)=O | 4.810 |
| C-N | C#CCN=CC[C]=O + [NH2] | 4.375 |
| C-H | C#CCN=[C]CC(N)=O + [H] | 4.219 |
| C-C | [CH]=NCC#C + [CH2]C(N)=O | 3.852 |
| C-H | C#CCN=C[CH]C(N)=O + [H] | 3.743 |
| C-H | C#C[CH]N=CCC(N)=O + [H] | 3.482 |
| C-C | C#CCN=C[CH2] + N[C]=O | 3.371 |
| C-N | C#C[CH2] + [N]=CCC(N)=O | 2.759 |